## Computed bonds broken and formed (gas phase, 298.15 K, bond dissociation enthalpies in kcal/mol, from a machine-learned potential, ±0.5 kcal/mol)

OCCCCCl + ClCl → Cl + OCC(Cl)CCCl
Broken: H-C in OCCCCCl 99.8, Cl-Cl in ClCl 57.8
Formed: H-Cl in Cl 103.0, C-Cl in OCC(Cl)CCCl 87.1
ΔH = 157.6 - 190.1 = -32.5 kcal/mol